**Electron affinities of radicals (computed, gas phase, 298.15 K, from a machine-learned potential, ±0.02 eV)**

radical: anion; electron affinity (eV)
- [O]CN1CCOC(O)C1: [O-]CN1CCOC(O)C1; 2.490
- [O]C1CN(CO)CCO1: [O-]C1CN(CO)CCO1; 3.154
- [O]CN1CCOCC1: [O-]CN1CCOCC1; 2.216
- [O]N1CCOC(Br)C1: [O-]N1CCOC(Br)C1; 1.075